Tautomeric equilibria (calculated, isolated molecules, 298.15 K, ±0.014 to 0.03 eV):

{"tautomer_a": "c1cc(CCC23CCCNC2CCC3)n[nH]1", "tautomer_b": "c1cc(CCC23CCCNC2CCC3)[nH]n1", "delta_h_a_to_b_ev": 0.063, "delta_g_a_to_b_ev": 0.027}
{"tautomer_a": "CS(=O)CC(N=O)C(=O)O", "tautomer_b": "CS(=O)CC(N=O)=C(O)O", "delta_h_a_to_b_ev": -0.196, "delta_g_a_to_b_ev": -0.166}
{"tautomer_a": "CS(=O)CC(N=O)C(=O)O", "tautomer_b": "CS(=O)CC(=NO)C(=O)O", "delta_h_a_to_b_ev": -0.777, "delta_g_a_to_b_ev": -0.796}
{"tautomer_a": "O=CCSCCO", "tautomer_b": "OC=CSCCO", "delta_h_a_to_b_ev": 0.221, "delta_g_a_to_b_ev": 0.179}
{"tautomer_a": "C=CCCCCNC(C)=O", "tautomer_b": "C=CCCCCN=C(C)O", "delta_h_a_to_b_ev": 0.569, "delta_g_a_to_b_ev": 0.594}
{"tautomer_a": "C=CCCCCNC(C)=O", "tautomer_b": "C=CCCCCNC(=C)O", "delta_h_a_to_b_ev": 1.072, "delta_g_a_to_b_ev": 1.130}
{"tautomer_a": "C=CCC1C(=O)NC(=O)C1Oc1ccccc1", "tautomer_b": "C=CCc1c(O)[nH]c(O)c1Oc1ccccc1", "delta_h_a_to_b_ev": 1.472, "delta_g_a_to_b_ev": 1.432}
{"tautomer_a": "C=CCC1C(=O)NC(=O)C1Oc1ccccc1", "tautomer_b": "C=CCC1C(O)=NC(=O)C1Oc1ccccc1", "delta_h_a_to_b_ev": 0.750, "delta_g_a_to_b_ev": 0.759}
{"tautomer_a": "C=CCC1C(=O)NC(=O)C1Oc1ccccc1", "tautomer_b": "C=CCC1=C(O)NC(=O)C1Oc1ccccc1", "delta_h_a_to_b_ev": 0.960, "delta_g_a_to_b_ev": 0.948}
{"tautomer_a": "C=CCC1C(=O)NC(=O)C1Oc1ccccc1", "tautomer_b": "C=CCC1=C(O)N=C(O)C1Oc1ccccc1", "delta_h_a_to_b_ev": 1.502, "delta_g_a_to_b_ev": 1.495}
{"tautomer_a": "COC(=O)C1CCCC(S)N1", "tautomer_b": "COC(O)=C1CCCC(S)N1", "delta_h_a_to_b_ev": 1.102, "delta_g_a_to_b_ev": 1.078}
{"tautomer_a": "Cc1cscc1S", "tautomer_b": "CC1=CSCC1=S", "delta_h_a_to_b_ev": 0.319, "delta_g_a_to_b_ev": 0.334}
{"tautomer_a": "CSC(O)C(=O)OCC(C)=O", "tautomer_b": "CSC(=O)C(O)OCC(C)=O", "delta_h_a_to_b_ev": 0.283, "delta_g_a_to_b_ev": 0.256}
{"tautomer_a": "CSC(O)C(=O)OCC(C)=O", "tautomer_b": "C=C(O)COC(=O)C(O)SC", "delta_h_a_to_b_ev": 0.519, "delta_g_a_to_b_ev": 0.509}
{"tautomer_a": "CSC(O)C(=O)OCC(C)=O", "tautomer_b": "CSC(O)C(=O)OC=C(C)O", "delta_h_a_to_b_ev": 0.516, "delta_g_a_to_b_ev": 0.498}
{"tautomer_a": "CSC(O)C(=O)OCC(C)=O", "tautomer_b": "CSC(O)=C(O)OCC(C)=O", "delta_h_a_to_b_ev": 1.028, "delta_g_a_to_b_ev": 1.011}